# Calculated conformers (isolated molecules, atoms numbered as in the SMILES, hydrogens last, ±0.1 kcal/mol)

## C[Si](C)(C)/C=C/C=N/CC(=O)O

{"conformer": "1", "shape": "C1-Si2-C5-C6 123°; C5-C6-C7-N8 -179°; C7-N8-C9-C10 143°; N8-C9-C10-O11 -167°; C9-C10-O12-H27 -4°; hydrogen bond O12-H···N8 1.96 Å", "relative_energy_kcal_per_mol": 0.00}
{"conformer": "2", "shape": "C1-Si2-C5-C6 60°; C5-C6-C7-N8 -180°; C7-N8-C9-C10 179°; N8-C9-C10-O11 -180°; C9-C10-O12-H27 0°; hydrogen bond O12-H···N8 1.92 Å", "relative_energy_kcal_per_mol": 1.60}
{"conformer": "3", "shape": "C1-Si2-C5-C6 0°; C5-C6-C7-N8 -180°; C7-N8-C9-C10 104°; N8-C9-C10-O11 -28°; C9-C10-O12-H27 176°", "relative_energy_kcal_per_mol": 1.81}
{"conformer": "4", "shape": "C1-Si2-C5-C6 -119°; C5-C6-C7-N8 -180°; C7-N8-C9-C10 -117°; N8-C9-C10-O11 -135°; C9-C10-O12-H27 179°", "relative_energy_kcal_per_mol": 2.09}

## C[Si](C)(C)/C=C/C=N\CC(=O)O

{"conformer": "1", "shape": "C1-Si2-C5-C6 -2°; C5-C6-C7-N8 179°; C7-N8-C9-C10 -180°; N8-C9-C10-O11 180°; C9-C10-O12-H27 0°; hydrogen bond O12-H···N8 1.90 Å", "relative_energy_kcal_per_mol": 0.00}
{"conformer": "2", "shape": "C1-Si2-C5-C6 176°; C5-C6-C7-N8 -179°; C7-N8-C9-C10 180°; N8-C9-C10-O11 -180°; C9-C10-O12-H27 0°; hydrogen bond O12-H···N8 1.91 Å", "relative_energy_kcal_per_mol": 1.14}
{"conformer": "3", "shape": "C1-Si2-C5-C6 2°; C5-C6-C7-N8 179°; C7-N8-C9-C10 83°; N8-C9-C10-O11 -91°; C9-C10-O12-H27 -177°", "relative_energy_kcal_per_mol": 3.46}
{"conformer": "4", "shape": "C1-Si2-C5-C6 0°; C5-C6-C7-N8 177°; C7-N8-C9-C10 85°; N8-C9-C10-O11 -84°; C9-C10-O12-H27 -177°", "relative_energy_kcal_per_mol": 3.46}

## C[Si](C)(C)/C=C/C=N\CF

{"conformer": "1", "shape": "C1-Si2-C5-C6 -119°; C5-C6-C7-N8 -180°; C7-N8-C9-F10 0°", "relative_energy_kcal_per_mol": 0.00}
{"conformer": "2", "shape": "C1-Si2-C5-C6 59°; C5-C6-C7-N8 -180°; C7-N8-C9-F10 -180°", "relative_energy_kcal_per_mol": 2.06}
{"conformer": "3", "shape": "C1-Si2-C5-C6 -121°; C5-C6-C7-N8 32°; C7-N8-C9-F10 156°", "relative_energy_kcal_per_mol": 3.66}
{"conformer": "4", "shape": "C1-Si2-C5-C6 2°; C5-C6-C7-N8 -41°; C7-N8-C9-F10 88°", "relative_energy_kcal_per_mol": 5.33}

## C[Si](C)(C)/C=C\C=N\CF

{"conformer": "1", "shape": "C1-Si2-C5-C6 63°; C5-C6-C7-N8 179°; C7-N8-C9-F10 1°", "relative_energy_kcal_per_mol": 0.00}
{"conformer": "2", "shape": "C1-Si2-C5-C6 75°; C5-C6-C7-N8 -17°; C7-N8-C9-F10 -1°", "relative_energy_kcal_per_mol": 2.14}
{"conformer": "3", "shape": "C1-Si2-C5-C6 -179°; C5-C6-C7-N8 180°; C7-N8-C9-F10 133°", "relative_energy_kcal_per_mol": 3.46}
{"conformer": "4", "shape": "C1-Si2-C5-C6 -180°; C5-C6-C7-N8 -180°; C7-N8-C9-F10 180°", "relative_energy_kcal_per_mol": 4.10}

## C[Si](C)(C)/C=C/C=N\F

{"conformer": "1", "shape": "C1-Si2-C5-C6 180°; C5-C6-C7-N8 -180°", "relative_energy_kcal_per_mol": 0.00}
{"conformer": "2", "shape": "C1-Si2-C5-C6 -120°; C5-C6-C7-N8 -1°", "relative_energy_kcal_per_mol": 2.58}

## C[Si](C)(C)/C=C\C=N/F

{"conformer": "1", "shape": "C1-Si2-C5-C6 61°; C5-C6-C7-N8 -180°", "relative_energy_kcal_per_mol": 0.00}
{"conformer": "2", "shape": "C1-Si2-C5-C6 23°; C5-C6-C7-N8 50°", "relative_energy_kcal_per_mol": 3.23}